# Computed bonds broken and formed (isolated molecules, 298.15 K, bond dissociation enthalpies in kcal/mol, from a machine-learned potential, ±0.5 kcal/mol)

CN(C=CCc1ccccc1)CC1CO1 + hydrogen fluoride (F) -> fluorooxirane (FC1CO1) + CN(C)C=CCc1ccccc1; broken C-C in CN(C=CCc1ccccc1)CC1CO1 86.7, F-H in hydrogen fluoride (F) 136.3; formed C-F in fluorooxirane (FC1CO1) 122.3, C-H in CN(C)C=CCc1ccccc1 90.9; ΔH 223.0 - 213.2 = 9.8 kcal/mol

CN(C=CN)CO + ammonia (N) -> hydroxylamine (NO) + CN(C)C=CN; broken O-C in CN(C=CN)CO 91.9, N-H in ammonia (N) 107.2; formed O-N in hydroxylamine (NO) 63.6, C-H in CN(C)C=CN 92.9; ΔH 199.1 - 156.5 = 42.6 kcal/mol